# Calculated geometry (gas phase, Å, at the energy minimum)

## CO[C@H]1CCN[C@H]1[P@@](C)CC(F)(F)F, C8H15F3NOP

Rotational constants (GHz): 1.199, 0.307, 0.270

29
CO[C@H]1CCN[C@H]1[P@@](C)CC(F)(F)F C8H15F3NOP
H 0.191 -2.032 0.481
H 3.148 0.698 1.761
H -1.166 2.544 0.751
C 0.872 -1.190 0.317
H -2.364 -0.937 -0.123
P -0.786 0.801 -0.883
H -0.460 0.058 1.426
C 2.135 0.305 1.783
H 0.917 -3.207 -1.383
N 1.266 1.093 0.899
C -1.839 1.944 0.138
H -2.509 1.388 0.794
O 1.326 -1.210 -1.026
F -3.482 2.228 -1.529
H 2.573 -2.866 -0.838
H -2.770 -0.300 -1.727
C -2.673 2.885 -0.680
C 2.040 -1.170 1.321
H 2.953 -1.494 0.823
C -1.952 -0.604 -1.077
H 1.861 -1.841 2.159
F -1.930 3.718 -1.413
C 0.193 0.161 0.550
H -1.425 -1.430 -1.551
H 1.761 0.403 2.803
F -3.464 3.644 0.094
H 2.068 -2.402 -2.475
C 1.743 -2.490 -1.442
H 1.773 1.300 0.044

## CO[C@H]1CCN[C@@H]1[P@](C)CC(F)(F)F, C8H15F3NOP

Rotational constants (GHz): 1.203, 0.297, 0.259

29
CO[C@H]1CCN[C@@H]1[P@](C)CC(F)(F)F C8H15F3NOP
C -1.376 -0.678 2.190
H 0.628 1.086 2.014
H 0.281 -0.462 -2.425
H 2.503 0.147 -1.498
C 2.288 1.063 -0.945
H -3.364 -2.120 0.772
H -2.976 -2.876 -0.786
N 0.828 0.122 1.760
F 2.845 3.354 -0.990
C 0.077 -0.756 2.665
H -1.248 0.390 -2.161
H -1.859 0.199 2.623
H 0.219 -0.452 3.700
C -2.881 -1.968 -0.197
H 0.710 -1.043 0.033
C 0.236 -0.147 0.447
C -0.169 0.513 -2.239
F 4.246 1.977 -1.870
H 0.462 -1.770 2.550
H 0.040 1.177 -3.076
O -1.503 -1.701 -0.061
C -1.250 -0.514 0.664
H 2.746 0.987 0.041
H -1.923 0.274 0.299
H -3.389 -1.147 -0.714
C 2.941 2.205 -1.667
H -1.970 -1.554 2.446
F 2.392 2.415 -2.876
P 0.463 1.279 -0.697

## FC(F)(F)[C@H]1C[C@@H]1/C=C/S, C6H7F3S

Rotational constants (GHz): 3.290, 0.401, 0.391

17
FC(F)(F)[C@H]1C[C@@H]1/C=C/S C6H7F3S
C -1.259 -1.014 1.736
C -1.053 0.082 1.004
F 1.696 0.444 -3.030
C 0.245 0.418 0.374
C 0.463 0.072 -1.076
F 2.140 1.698 -1.334
C 1.153 1.046 -1.963
H -0.320 -0.475 -1.578
H -1.863 0.787 0.848
H 0.673 1.366 0.675
F 0.306 1.973 -2.431
S -2.750 -1.509 2.509
H -0.454 -1.716 1.918
C 1.240 -0.636 -0.005
H 0.989 -1.671 0.164
H -3.493 -0.477 2.093
H 2.285 -0.389 0.097